Proton affinities, calculated (isolated molecules, 298.15 K, machine-learned potential, ±2 kJ/mol)

**C=CC(C=O)c1ccncc1**

ion formed	atom	proton affinity (kJ/mol)
C=CC(C=O)c1cc[nH+]cc1	N	946
C=CC(C=[OH+])c1ccncc1	O	796

**CSCC(=C=O)C(C)C**

ion formed	atom	proton affinity (kJ/mol)
C[SH+]CC(=C=O)C(C)C	S	840
CSCC(=C=[OH+])C(C)C	O	724

**O=C(Nc1ccccn1)NC1CCNC2CCC21**

ion formed	atom	proton affinity (kJ/mol)
O=C(Nc1cccc[nH+]1)NC1CCNC2CCC21	N	999
O=C(Nc1ccccn1)NC1CC[NH2+]C2CCC12	N	987
[OH+]=C(Nc1ccccn1)NC1CCNC2CCC21	O	970

**CC(C)CN=CCCc1ccccc1**

ion formed	atom	proton affinity (kJ/mol)
CC(C)C[NH+]=CCCc1ccccc1	N	972

**C=Cc1cccc(NCCO)c1**

ion formed	atom	proton affinity (kJ/mol)
C=Cc1cccc([NH2+]CCO)c1	N	940

**OCc1ccc2c(Br)c[nH]c2c1**

ion formed	atom	proton affinity (kJ/mol)
[OH2+]Cc1ccc2c(Br)c[nH]c2c1	O	817

**CC(C)COC(=O)C(O)C=O**

ion formed	atom	proton affinity (kJ/mol)
CC(C)COC(=[OH+])C(O)C=O	O	840
CC(C)COC(=O)C([OH2+])C=O	O	809
CC(C)C[OH+]C(=O)C(O)C=O	O	781

**FC(F)(F)OCC(Br)C(F)(F)F**

ion formed	atom	proton affinity (kJ/mol)
FC(F)(F)[OH+]CC(Br)C(F)(F)F	O	679